Bonds broken and formed (calculated, gas phase, 298.15 K, bond dissociation enthalpies in kJ/mol, from a machine-learned potential, ±2 kJ/mol):

O=C(CO)Nc1cccc(F)c1 + chlorine (ClCl) → O=C(CO)Nc1cccc(F)c1Cl + hydrogen chloride (Cl)
Broken: C-H in O=C(CO)Nc1cccc(F)c1 485, Cl-Cl in chlorine (ClCl) 242
Formed: C-Cl in O=C(CO)Nc1cccc(F)c1Cl 409, H-Cl in hydrogen chloride (Cl) 431
ΔH = 727 - 840 = -113 kJ/mol

O=C(CO)Nc1cccc([N+](=O)[O-])c1 + hydrogen ([H][H]) → Nc1cccc([N+](=O)[O-])c1 + O=CCO
Broken: N-C in O=C(CO)Nc1cccc([N+](=O)[O-])c1 365, H-H in hydrogen ([H][H]) 435
Formed: N-H in Nc1cccc([N+](=O)[O-])c1 389, C-H in O=CCO 383
ΔH = 800 - 772 = 28 kJ/mol

O=C(CS)Nc1cccc(S)c1 + methane (C) → CCC(=O)Nc1cccc(S)c1 + hydrogen sulfide (S)
Broken: C-S in O=C(CS)Nc1cccc(S)c1 299, C-H in methane (C) 438
Formed: C-C in CCC(=O)Nc1cccc(S)c1 360, S-H in hydrogen sulfide (S) 380
ΔH = 737 - 740 = -3 kJ/mol